Geometry (calculated, isolated molecules, Å, at the energy minimum)

CCOC1(Sc2cnnn2C(=O)OCNC)NCCN1, C10H18N6O3S:

Rotational constants (GHz): 0.497, 0.235, 0.186

38
CCOC1(Sc2cnnn2C(=O)OCNC)NCCN1
C 2.15 1.81 -3.68
C 0.81 2.02 -3.03
O 0.52 0.84 -2.28
C -0.67 0.84 -1.58
S -0.66 2.09 -0.18
C 0.82 1.61 0.59
C 2.07 2.17 0.55
N 2.94 1.40 1.24
N 2.31 0.36 1.70
N 1.02 0.47 1.32
C 0.05 -0.48 1.76
O -1.07 -0.17 2.03
O 0.60 -1.67 1.85
C -0.29 -2.69 2.45
N -0.55 -2.52 3.81
C 0.63 -2.51 4.67
N -1.85 1.13 -2.37
C -2.82 0.04 -2.17
C -2.25 -0.72 -0.96
N -0.81 -0.49 -1.04
H 2.92 1.64 -2.93
H 2.42 2.69 -4.26
H 2.13 0.95 -4.35
H 0.82 2.88 -2.36
H 0.02 2.17 -3.77
H 2.38 3.08 0.06
H -1.21 -2.68 1.87
H 0.27 -3.61 2.27
H -1.14 -1.72 3.97
H 1.17 -3.45 4.55
H 0.31 -2.44 5.71
H 1.31 -1.69 4.46
H -2.24 2.04 -2.15
H -2.84 -0.59 -3.05
H -3.82 0.43 -2.00
H -2.47 -1.79 -0.98
H -2.62 -0.30 -0.03
H -0.37 -1.12 -1.70

C[C@@H](Nc1ccccc1)C(=O)O, C9H11NO2:

Rotational constants (GHz): 1.971, 0.557, 0.490

23
C[C@@H](Nc1ccccc1)C(=O)O
C -0.61 -2.79 -1.15
C 0.10 -1.68 -0.38
N -0.81 -0.57 -0.17
C -0.28 0.73 -0.03
C -1.08 1.83 -0.35
C -0.60 3.12 -0.19
C 0.69 3.34 0.30
C 1.48 2.25 0.62
C 1.01 0.95 0.46
C 0.59 -2.26 0.95
O 1.55 -2.97 1.04
O -0.17 -1.94 2.01
H 0.06 -3.64 -1.26
H -1.50 -3.12 -0.61
H -0.90 -2.44 -2.14
H 1.00 -1.37 -0.93
H -1.59 -0.59 -0.81
H -2.08 1.67 -0.73
H -1.23 3.96 -0.45
H 1.06 4.34 0.43
H 2.48 2.40 1.00
H 1.65 0.12 0.72
H -0.85 -1.32 1.67

N#CC[C@@H]1CCC[C@@H]1CN, C8H14N2:

Rotational constants (GHz): 1.623, 1.195, 0.970

24
N#CC[C@@H]1CCC[C@@H]1CN
N 1.06 2.84 0.72
C 1.12 1.71 0.98
C 1.19 0.29 1.31
C 0.76 -0.66 0.19
C 1.56 -0.49 -1.10
C 0.80 0.56 -1.93
C -0.64 0.59 -1.38
C -0.70 -0.48 -0.28
C -1.71 -0.16 0.81
N -1.68 -1.17 1.87
H 2.22 0.07 1.59
H 0.57 0.11 2.19
H 0.89 -1.66 0.61
H 2.60 -0.22 -0.92
H 1.56 -1.45 -1.64
H 0.83 0.32 -2.99
H 1.26 1.54 -1.82
H -0.87 1.57 -0.97
H -1.38 0.38 -2.16
H -0.99 -1.44 -0.74
H -1.46 0.81 1.25
H -2.69 -0.04 0.34
H -1.92 -2.07 1.49
H -2.37 -0.95 2.57

N#CC[C@@H]1CCC[C@H]1CN, C8H14N2:

Rotational constants (GHz): 1.530, 1.233, 0.831

24
N#CC[C@@H]1CCC[C@H]1CN
N 1.24 2.89 1.18
C 0.57 2.46 0.34
C -0.25 1.86 -0.71
C -0.70 0.44 -0.34
C -1.67 0.41 0.85
C -1.58 -1.02 1.42
C -0.40 -1.69 0.69
C 0.41 -0.53 0.09
C 1.36 -0.98 -0.99
N 2.18 0.13 -1.48
H 0.34 1.84 -1.62
H -1.12 2.50 -0.87
H -1.19 0.02 -1.22
H -2.69 0.68 0.55
H -1.35 1.14 1.59
H -2.50 -1.58 1.28
H -1.40 -0.99 2.50
H -0.76 -2.31 -0.13
H 0.20 -2.32 1.34
H 0.98 -0.05 0.90
H 1.96 -1.82 -0.61
H 0.78 -1.37 -1.84
H 2.82 -0.19 -2.20
H 2.75 0.50 -0.73